## Calculated reaction energies (gas phase, 298.15 K, from a machine-learned potential, ±0.03 eV)

| reaction | type | ΔH (eV) |
| --- | --- | --- |
| O=CC(Br)NC(=O)c1ccccc1 + methane (C) → formaldehyde (C=O) + CC(Br)NC(=O)c1ccccc1 | exchange of groups with methane | 0.384 |
| O=CC(Br)NC(=O)c1ccccc1 + hydrogen cyanide (C#N) → N#CC(O)C(Br)NC(=O)c1ccccc1 | addition of hydrogen cyanide to the carbonyl group | -0.571 |
| O=CC(Br)NC(=O)c1ccccc1 + chlorine (ClCl) → O=CC(Cl)(Br)NC(=O)c1ccccc1 + hydrogen chloride (Cl) | chlorination of a saturated carbon | -0.963 |
| O=CC(Br)NC(=O)c1ccccc1 + methanol (CO) → COC(O)C(Br)NC(=O)c1ccccc1 | addition of methanol to the carbonyl group | -0.529 |
| O=CC(Br)NC(=O)c1ccccc1 + nitric acid (O[N+](=O)[O-]) → O=CC(Br)NC(=O)c1cccc([N+](=O)[O-])c1 + water (O) | nitration of the aromatic ring with nitric acid | -1.256 |
| O=CC(Br)NC(=O)c1ccccc1 + hydrogen chloride (Cl) → O=CC(Cl)NC(=O)c1ccccc1 + hydrogen bromide (Br) | exchange of bromine for chlorine | 0.134 |
| O=CC(Br)NC(=O)c1ccccc1 + hydrogen peroxide (OO) → O=C(NC(Br)C(=O)O)c1ccccc1 + water (O) | oxidation of the C(=O)-H group with hydrogen peroxide | -3.705 |
| O=CC(Br)NC(=O)c1ccccc1 + methylamine (CN) → CN=CC(Br)NC(=O)c1ccccc1 + water (O) | imine formation with methylamine | -0.307 |
| COC(=O)C1CCC(O)CC1 + chlorine (ClCl) → COC(=O)C1CCC(O)CC1Cl + hydrogen chloride (Cl) | chlorination of a saturated carbon | -1.299 |
| COC(=O)C1CCC(O)CC1 + methane (C) → CC1CCC(O)CC1 + methyl formate (COC=O) | exchange of groups with methane | 0.379 |
| COC(=O)C1CCC(O)CC1 + chlorine (ClCl) → COC(=O)C1CCC(O)(Cl)CC1 + hydrogen chloride (Cl) | chlorination of a saturated carbon | -1.559 |
| COC(=O)C1CCC(O)CC1 → COC(=O)C1CC=CCC1 + water (O) | loss of water | 0.457 |
| COC(=O)C1CCC(O)CC1 + water (O) → methanol (CO) + O=C(O)C1CCC(O)CC1 | hydrolysis of the C(=O)-O bond | 0.213 |
| COC(=O)C1CCC(O)CC1 → COC(=O)C1CCC(=O)CC1 + hydrogen ([H][H]) | loss of hydrogen from the alcohol | 0.666 |